## Enthalpies of isomers of C15H21N, computed (gas phase, 298.15 K, from a machine-learned potential, ±0.3 kcal/mol)

isomer: relative enthalpy (kcal/mol)
C[C@@H](c1ccccc1)[C@@H]1CCC[C@H]2NC[C@H]12: 11.9
C[C@@H](c1ccccc1)[C@@H]1CCC[C@@H]2NC[C@H]12: 1.7
C[C@@H](c1ccccc1)[C@@H]1CCC[C@@H]2NC[C@@H]12: 6.6
C[C@@H](c1ccccc1)[C@@H]1CCC[C@H]2NC[C@@H]12: 0.0